Calculated positions (pm), displacements from the relaxed shape (pm), forces (nN, ±0.014) and work on the way back, half of force times distance (zJ), distorted molecules. Atoms in the order of the SMILES, hydrogens last

CP(C)CC(=C=O)[Si](C)(C)C

{"atoms": ["C", "P", "C", "C", "C", "C", "O", "Si", "C", "C", "C", "H", "H", "H", "H", "H", "H", "H", "H", "H", "H", "H", "H", "H", "H", "H", "H", "H"],
 "positions": [[-72.5, -123.8, -279.3], [5.2, -184.3, -124.4], [-79.9, -346.5, -110.8], [-98.0, -89.7, -3.0], [-63.6, 58.1, -1.9], [-126.0, 143.0, -79.8], [-179.2, 222.3, -146.8], [67.1, 131.6, 109.2], [232.8, 54.7, 72.0], [20.3, 94.2, 286.0], [71.9, 315.8, 80.4], [-45.3, -19.8, -296.1], [-181.4, -132.4, -276.2], [-35.0, -182.2, -363.3], [-57.2, -392.1, -14.4], [-43.3, -413.3, -188.6], [-188.2, -336.7, -120.8], [-79.6, -131.8, 96.1], [-204.0, -105.7, -25.0], [265.3, 78.7, -29.2], [308.4, 91.2, 141.8], [228.7, -54.0, 79.9], [12.5, -13.4, 303.2], [-75.5, 139.3, 311.8], [118.3, 144.4, 375.3], [146.5, 361.8, 145.4], [98.6, 339.6, -22.7], [-24.3, 362.6, 101.7]],
 "displacements": [[0.0, 0.0, 0.0], [0.0, 0.0, 0.0], [0.0, 0.0, 0.0], [0.0, 0.0, 0.0], [0.0, 0.0, 0.0], [0.0, 0.0, 0.0], [0.0, 0.0, 0.0], [0.0, 0.0, 0.0], [0.0, 0.0, 0.0], [0.0, 0.0, 0.0], [0.0, 0.0, 0.0], [0.0, 0.0, 0.0], [0.0, 0.0, 0.0], [0.0, 0.0, 0.0], [0.0, 0.0, 0.0], [0.0, 0.0, 0.0], [0.0, 0.0, 0.0], [0.0, 0.0, 0.0], [0.0, 0.0, 0.0], [0.0, 0.0, 0.0], [0.0, 0.0, 0.0], [0.0, 0.0, 0.0], [0.0, 0.0, 0.0], [0.0, 0.0, 0.0], [22.6, 11.6, 20.6], [0.0, 0.0, 0.0], [0.0, 0.0, 0.0], [0.0, 0.0, 0.0]],
 "forces": [[-0.015, -0.021, 0.037], [-0.003, 0.004, -0.002], [-0.017, -0.012, 0.004], [-0.018, -0.046, -0.002], [-0.028, -0.031, 0.119], [-0.029, 0.069, -0.003], [0.023, -0.037, 0.013], [0.442, 0.238, 0.101], [-0.022, -0.007, 0.013], [4.047, 2.069, 3.597], [0.02, 0.016, 0.017], [0.005, 0.026, -0.012], [0.014, 0.002, 0.001], [0.007, -0.004, -0.022], [0.003, 0.004, 0.003], [0.0, -0.005, -0.003], [0.004, 0.0, -0.005], [-0.007, 0.008, -0.027], [0.03, 0.0, 0.003], [-0.005, -0.008, -0.032], [-0.036, -0.002, -0.002], [0.011, 0.0, -0.001], [0.312, 0.125, 0.346], [0.264, 0.187, 0.348], [-4.946, -2.54, -4.465], [-0.033, -0.035, -0.013], [-0.008, -0.009, -0.02], [-0.012, 0.006, 0.007]],
 "work": [[0.0], [0.0], [0.0], [0.0], [0.0], [0.0], [0.0], [0.0], [0.0], [0.0], [0.0], [0.0], [0.0], [0.0], [0.0], [0.0], [0.0], [0.0], [0.0], [0.0], [0.0], [0.0], [0.0], [0.0], [117.0], [0.0], [0.0], [0.0]]}

Sum of the work: 117 zJ. Energy above the relaxed shape: 158 zJ

C=CCCC(=O)O/N=C\c1ccco1

{"atoms": ["C", "C", "C", "C", "C", "O", "O", "N", "C", "C", "C", "C", "C", "O", "H", "H", "H", "H", "H", "H", "H", "H", "H", "H", "H"],
 "positions": [[-385.6, 285.1, -105.1], [-302.7, 252.4, -22.2], [-175.5, 284.3, 11.8], [-43.1, 178.1, -20.5], [-51.7, 82.4, 58.8], [-120.8, 53.0, 173.0], [45.9, -24.1, 29.8], [112.7, 2.3, -66.2], [189.6, -101.4, -96.2], [231.6, -206.9, -6.2], [169.5, -270.3, 107.4], [224.6, -398.6, 131.2], [328.7, -390.5, 33.5], [317.2, -290.5, -38.6], [-480.0, 212.0, -119.7], [-361.0, 359.3, -179.5], [-335.4, 147.3, 45.9], [-146.0, 379.2, -39.3], [-142.6, 312.1, 99.5], [-81.0, 157.2, -138.9], [47.3, 253.8, -28.5], [267.4, -90.3, -169.0], [98.0, -212.9, 164.5], [231.4, -451.4, 204.3], [395.1, -472.7, 8.6]],
 "displacements": [[4.9, 9.1, 4.8], [2.8, 22.6, -4.0], [-5.9, -3.6, 6.2], [14.0, -13.0, 9.3], [-1.3, 7.1, -7.2], [-3.0, -8.7, 9.0], [4.6, -0.2, -11.0], [-7.0, 3.7, 7.7], [-13.5, -3.6, -6.8], [8.9, 8.5, 2.6], [1.2, -2.2, 2.3], [-13.0, -8.4, 1.9], [0.2, 12.3, 4.2], [-4.2, 7.6, 17.2], [7.4, -18.6, 5.2], [4.3, -1.7, -7.5], [-2.2, 2.4, 2.9], [11.7, 1.5, 15.8], [17.0, -4.7, -10.9], [-12.5, 4.9, -8.0], [7.2, 13.2, -0.4], [0.6, -3.3, 7.1], [8.8, 11.5, 1.6], [9.5, 7.7, -6.1], [-6.9, 4.7, 2.7]],
 "forces": [[-11.65, 0.476, -10.805], [1.133, -14.186, 13.316], [10.053, 3.435, -6.523], [-5.327, 21.04, -17.759], [-3.032, -20.764, 21.991], [5.735, 3.464, -10.896], [-11.167, -0.167, 13.662], [9.938, -1.483, -13.51], [3.329, 1.837, 1.513], [-11.004, 1.679, 7.041], [-2.382, 3.167, 0.619], [3.537, 13.845, -16.105], [-2.045, -9.516, 6.384], [9.44, 0.246, -11.053], [3.294, 3.836, 0.3], [-0.777, 0.641, -0.318], [1.085, 4.63, -2.712], [0.016, -0.932, -0.909], [0.12, 1.454, 8.761], [2.784, -0.31, 4.871], [-2.53, -3.51, 0.566], [-0.462, 0.937, -1.523], [-0.375, -0.873, 0.101], [-0.121, -10.042, 13.418], [0.407, 1.093, -0.428]],
 "work": [[52.0], [185.0], [56.0], [257.0], [151.0], [73.0], [101.0], [90.0], [31.0], [33.0], [4.0], [96.0], [45.0], [114.0], [23.0], [1.0], [0.0], [8.0], [50.0], [38.0], [32.0], [7.0], [7.0], [80.0], [-1.0]]}

Sum of the work: 1532 zJ. Energy above the relaxed shape: 1499 zJ

CC(C)c1cccnc1C(F)(F)F

{"atoms": ["C", "C", "C", "C", "C", "C", "C", "N", "C", "C", "F", "F", "F", "H", "H", "H", "H", "H", "H", "H", "H", "H", "H"],
 "positions": [[-218.7, 46.2, -78.5], [-59.5, 57.3, -97.6], [-21.9, -45.5, -220.5], [14.4, -27.4, 24.5], [-6.6, -128.8, 57.4], [22.6, -201.1, 179.7], [129.0, -135.8, 239.9], [151.6, 9.0, 206.3], [100.7, 57.6, 98.0], [135.6, 189.1, 65.8], [231.9, 244.3, 145.7], [23.8, 279.9, 57.5], [182.1, 202.7, -46.6], [-245.0, 95.6, 16.2], [-261.7, 84.5, -169.9], [-252.3, -69.5, -66.5], [-17.9, 131.2, -106.5], [-65.8, -143.4, -226.1], [92.2, -42.4, -235.5], [-78.1, 13.2, -307.7], [-76.0, -215.6, -3.2], [19.9, -298.5, 203.5], [204.5, -154.6, 344.4]],
 "displacements": [[-5.8, 2.4, 4.2], [2.0, 15.7, 5.6], [2.2, -7.4, 7.7], [6.4, -12.4, 5.7], [11.4, 17.5, -0.9], [-22.0, -1.3, 10.1], [-4.3, -16.1, -0.5], [-8.9, 3.3, 0.7], [1.4, 2.4, -0.2], [-0.5, -9.5, 0.4], [8.4, -5.5, -4.6], [-3.7, 1.9, -9.5], [-7.1, -5.5, 11.1], [-5.3, -6.1, 10.6], [0.1, -4.0, -0.7], [0.2, -12.4, 3.9], [10.9, -12.8, 11.9], [-8.1, -1.9, -5.7], [8.6, -4.1, 8.3], [-6.7, 7.3, 8.3], [11.5, -9.0, -4.7], [-5.6, 2.8, 2.4], [19.9, 2.6, 16.4]],
 "forces": [[2.98, -3.069, 1.255], [-12.327, -32.674, 2.801], [-0.394, 7.455, -2.732], [6.21, 47.559, -17.248], [-15.5, -50.907, 11.735], [7.937, 7.516, -0.273], [2.004, 5.919, 4.79], [1.98, -4.33, 2.079], [-1.55, -7.058, 5.191], [-1.214, 9.351, 4.992], [-2.558, -0.707, 0.609], [1.604, -2.113, 2.409], [4.176, -0.537, -10.223], [-0.596, 0.249, -1.069], [-0.902, 0.518, 0.269], [1.67, 4.327, -0.632], [11.141, 22.675, -3.086], [0.04, -0.564, 1.305], [-2.977, -0.455, -0.059], [2.591, -2.186, 1.691], [2.125, 4.648, 1.282], [-2.069, -5.503, 0.364], [-4.372, -0.116, -5.448]],
 "work": [[10.0], [261.0], [39.0], [324.0], [539.0], [94.0], [53.0], [15.0], [10.0], [43.0], [10.0], [16.0], [70.0], [5.0], [1.0], [28.0], [103.0], [3.0], [12.0], [10.0], [12.0], [1.0], [88.0]]}

Sum of the work: 1748 zJ. Energy above the relaxed shape: 1568 zJ